# Enthalpies of isomers, computed (gas phase, 298.15 K)

## C6H13O5PS (±0.02 eV)

isomer                               enthalpy above the lowest of these (eV)
CS(=O)(=O)[C@@H]1CCC[C@H]1P(=O)(O)O  0.000
COP(=O)(OC)OCC(=O)CSC                0.823

## C5H7FO2 (±0.008 eV)

isomer               enthalpy above the lowest of these (eV)
C=CO[C@@H](O)/C=C/F  0.000
C=CO[C@@H](O)/C=C\F  0.045